Computed deprotonation enthalpies (gas phase, 298.15 K, ±0.02 eV)

**CC#CCC(=O)C(O)c1ccccc1**

ion formed	atom	deprotonation enthalpy (eV)
CC#C[CH-]C(=O)C(O)c1ccccc1	C	14.781
CC#CCC(=O)[C-](O)c1ccccc1	C	15.056
CC#CCC(=O)C([O-])c1ccccc1	O	15.486

**CC(C)(CC#N)C(N)=O**

ion formed	atom	deprotonation enthalpy (eV)
CC(C)(CC#N)C([NH-])=O	N	15.057
CC(C)([CH-]C#N)C(N)=O	C	15.651

**CCC1CCCC(S(C)(=O)=O)N1**

ion formed	atom	deprotonation enthalpy (eV)
[CH2-]S(=O)(=O)C1CCCC(CC)N1	C	15.819
CCC1CCC[C-](S(C)(=O)=O)N1	C	16.142

**N#CCCNC(=O)CC(F)(F)F**

ion formed	atom	deprotonation enthalpy (eV)
N#CCC[N-]C(=O)CC(F)(F)F	N	14.708
N#CCCNC(=O)[CH-]C(F)(F)F	C	15.132
N#C[CH-]CNC(=O)CC(F)(F)F	C	15.604